A distorted molecule: calculated positions (Å), displacements from the relaxed shape (Å), forces (eV/Å, ±0.009) and work on the way back, half of force times distance (eV); atoms in the order of the SMILES, hydrogens last

**C[S@](=O)[C@@H]1COCO1**

C1: at (-0.08, 2.06, 1.17); moved by (0.00, -0.06, -0.02); force (0.06, 2.65, 0.97); work (0.09)
S2: at (1.05, 1.13, 0.18); moved by (-0.02, -0.06, 0.00); force (0.72, 1.22, -0.12); work (0.04)
O3: at (0.79, 1.52, -1.24); moved by (0.03, 0.01, -0.01); force (-0.12, -0.57, 0.58); work (0.01)
C4: at (0.34, -0.47, 0.52); moved by (0.03, -0.02, 0.01); force (-0.83, -0.16, -2.35); work (0.02)
C5: at (0.99, -1.48, -0.49); moved by (0.06, 0.01, -0.05); force (-4.27, -0.26, 3.34); work (0.21)
O6: at (-0.16, -2.17, -0.92); moved by (0.03, -0.02, 0.08); force (-1.39, 0.97, -1.91); work (0.11)
C7: at (-1.24, -1.12, -1.03); moved by (-0.06, 0.04, 0.00); force (3.64, -0.58, 0.77); work (0.12)
O8: at (-1.04, -0.47, 0.21); moved by (0.02, 0.00, 0.00); force (-0.45, 0.21, 0.29); work (0.00)
H9: at (0.22, 3.18, 1.08); moved by (0.04, 0.02, 0.00); force (-0.54, -1.94, -0.14); work (0.03)
H10: at (-1.12, 1.92, 0.87); moved by (-0.03, 0.00, 0.04); force (0.26, -0.06, -0.21); work (0.01)
H11: at (0.00, 1.86, 2.26); moved by (-0.03, 0.05, 0.03); force (0.16, -0.35, -0.54); work (0.02)
H12: at (0.48, -0.72, 1.53); moved by (0.02, -0.05, -0.03); force (0.21, -0.19, 1.31); work (0.01)
H13: at (1.55, -0.97, -1.14); moved by (0.03, 0.03, 0.09); force (1.84, 1.55, -3.21); work (0.09)
H14: at (1.52, -2.16, 0.07); moved by (-0.02, 0.07, 0.00); force (1.60, -1.59, 0.98); work (0.07)
H15: at (-2.18, -1.62, -1.05); moved by (-0.02, 0.01, 0.02); force (-0.67, -0.29, -0.03); work (0.00)
H16: at (-1.02, -0.41, -1.85); moved by (0.00, 0.05, 0.00); force (-0.22, -0.60, 0.27); work (0.02)

Sum of the work: 0.85 eV. Energy above the relaxed shape: 0.84 eV